# Bonds broken and formed (calculated, isolated molecules, 298.15 K, bond dissociation enthalpies in kJ/mol, ±2 kJ/mol)

C=COCC=CS(C)=O + O -> CS(=O)C=CCO + C=CO
Broken: C-O in C=COCC=CS(C)=O 213.3, O-H in O 496.4
Formed: C-O in CS(=O)C=CCO 332.2, O-H in C=CO 357.9
ΔH = 709.7 - 690.1 = 19.6 kJ/mol

C=COCC=Cc1ccc(Cl)cc1 + S -> C=COC(S)C=Cc1ccc(Cl)cc1 + [H][H]
Broken: C-H in C=COCC=Cc1ccc(Cl)cc1 327.3, S-H in S 380.5
Formed: C-S in C=COC(S)C=Cc1ccc(Cl)cc1 224.8, H-H in [H][H] 435.4
ΔH = 707.8 - 660.2 = 47.6 kJ/mol